Calculated enthalpies of homolysis (gas phase, 298.15 K, some bonds left out, machine-learned potential, ±0.4 kcal/mol):

CNC(=O)C(N)O:

| bond | radicals formed | enthalpy of homolysis (kcal/mol) |
| --- | --- | --- |
| C-N | CNC(=O)[CH]O + amino radical, [NH2] | 80.4 |
| C-H | CNC(=O)[C](N)O + hydrogen atom, [H] | 85.2 |
| C-O | CNC(=O)[CH]N + hydroxyl radical, [OH] | 86.5 |
| C-C | CN[C]=O + N[CH]O | 87.8 |
| C-H | [CH2]NC(=O)C(N)O + hydrogen atom, [H] | 93.7 |
| C-N | methyl radical, [CH3] + [NH]C(=O)C(N)O | 99.0 |
| N-H | CNC(=O)C([NH])O + hydrogen atom, [H] | 102.2 |
| C-N | C[NH] + NC(O)[C]=O | 103.4 |
| O-H | CNC(=O)C(N)[O] + hydrogen atom, [H] | 107.6 |
| N-H | C[N]C(=O)C(N)O + hydrogen atom, [H] | 110.8 |

CNC(=O)C(N)OC(C)=O:

| bond | radicals formed | enthalpy of homolysis (kcal/mol) |
| --- | --- | --- |
| C-O | CNC(=O)[CH]N + CC([O])=O | 77.2 |
| C-C | CN[C]=O + CC(=O)O[CH]N | 86.0 |
| C-N | CNC(=O)[CH]OC(C)=O + amino radical, [NH2] | 86.7 |
| C-H | CNC(=O)[C](N)OC(C)=O + hydrogen atom, [H] | 90.6 |
| C-H | [CH2]NC(=O)C(N)OC(C)=O + hydrogen atom, [H] | 93.6 |
| C-C | CNC(=O)C(N)O[C]=O + methyl radical, [CH3] | 93.7 |
| C-O | CNC(=O)C(N)[O] + acetyl radical, C[C]=O | 98.2 |
| C-N | methyl radical, [CH3] + CC(=O)OC(N)C([NH])=O | 98.8 |
| C-H | [CH2]C(=O)OC(N)C(=O)NC + hydrogen atom, [H] | 99.3 |
| C-N | C[NH] + CC(=O)OC(N)[C]=O | 101.5 |
| N-H | CNC(=O)C([NH])OC(C)=O + hydrogen atom, [H] | 105.2 |

CNC(=O)C(N)S:

| bond | radicals formed | enthalpy of homolysis (kcal/mol) |
| --- | --- | --- |
| C-S | CNC(=O)[CH]N + sulfanyl radical, [SH] | 59.1 |
| C-N | CNC(=O)[CH]S + amino radical, [NH2] | 78.8 |
| C-C | CN[C]=O + N[CH]S | 79.3 |
| C-H | CNC(=O)[C](N)S + hydrogen atom, [H] | 80.1 |
| S-H | CNC(=O)C(N)[S] + hydrogen atom, [H] | 88.9 |
| C-H | [CH2]NC(=O)C(N)S + hydrogen atom, [H] | 93.4 |
| C-N | methyl radical, [CH3] + [NH]C(=O)C(N)S | 97.8 |
| C-N | C[NH] + NC(S)[C]=O | 99.6 |
| N-H | CNC(=O)C([NH])S + hydrogen atom, [H] | 102.1 |
| N-H | C[N]C(=O)C(N)S + hydrogen atom, [H] | 108.4 |